# Binding of pairs of molecules, calculated (gas phase, best geometry found, against the relaxed molecules far apart, machine-learned potential, ±0.1 kcal/mol)

pair	binding energy (kcal/mol)	closest contact
NC(=S)CC=O with benzene, c1ccccc1	4.1	H···C 2.48 Å
N#CNC(N)=S with methanol, CO	12.1	H···O 1.74 Å
N#CC[C@@H]1CS1 with uracil, O=c1cc[nH]c(=O)[nH]1	9.0	H···O 2.28 Å
CO[SiH2]O with bromomethane, CBr	4.2	H···H 2.40 Å